Si11 clusters (±0.05 eV), calculated

isomer,shape,relative energy (eV)
A,round,0.0
B,compact,0.1
C,round,0.2
D,round,0.2
E,compact,0.3
F,compact,0.4
G,compact,0.5

Isomer A (Å):
11
Si11
Si      1.293     -0.858      1.836
Si      0.177      1.841     -1.335
Si      1.059     -1.961     -0.278
Si     -1.232     -1.963     -1.149
Si     -0.014      1.168      1.089
Si     -1.620      0.407     -0.667
Si      0.605     -2.780     -2.489
Si     -3.157     -1.257      0.132
Si     -0.983     -1.134      1.142
Si      0.422     -0.420     -2.089
Si      1.937      0.376     -0.269

Isomer B (Å):
atom,x,y,z
Si,0.452,1.586,-0.466
Si,1.273,-0.579,0.747
Si,-1.151,-1.256,1.045
Si,-0.290,0.798,1.936
Si,0.598,-2.788,1.014
Si,-1.851,0.941,-0.181
Si,1.753,-0.103,-1.587
Si,-0.638,0.213,-2.213
Si,0.085,-1.977,-1.312
Si,-2.318,-1.242,-1.086
Si,-1.010,2.904,0.875

Isomer C (Å):
11
Si11
Si     -2.662     -0.747      0.772
Si      0.040      1.898     -0.810
Si     -1.085     -0.360     -1.054
Si      0.586     -2.192     -0.799
Si      2.139     -0.932      0.758
Si     -0.267      0.916     -2.968
Si     -1.141      1.078      1.032
Si      0.911      0.644      2.252
Si      1.375     -0.005     -1.446
Si     -0.319     -1.182      1.198
Si      2.171      1.518      0.289